Computed positions (Å) and forces (eV/Å, ±0.009), distorted molecules. Atoms in the order of the SMILES, hydrogens last

CC/C=C\ON=O

Energy above the relaxed shape: 0.149 eV

atom x y z Fx Fy Fz
C1 -1.570 -0.035 -1.440 -0.090 0.054 0.003
C2 -1.090 -0.374 -0.030 -1.800 2.993 0.062
C3 -0.246 0.719 0.543 -0.013 0.108 0.020
C4 1.038 0.619 0.872 -0.038 0.029 -0.001
O5 1.721 -0.571 0.722 -0.005 -0.007 -0.001
N6 3.088 -0.402 1.158 -0.009 0.003 -0.006
O7 3.682 -1.396 1.032 0.013 -0.016 0.003
H8 -2.225 -0.815 -1.827 0.017 0.008 0.007
H9 -0.726 0.071 -2.118 0.021 0.001 -0.010
H10 -2.125 0.903 -1.447 0.006 -0.017 -0.015
H11 -1.955 -0.531 0.618 -0.046 0.060 -0.001
H12 -0.572 -1.232 -0.040 1.930 -3.184 -0.056
H13 -0.699 1.692 0.685 0.022 -0.016 0.004
H14 1.633 1.428 1.271 -0.009 -0.018 -0.007

O=C(/C=C/[C@H](O)c1ccccc1)[N+](=O)[O-]

Energy above the relaxed shape: 2.745 eV

atom x y z Fx Fy Fz
O1 -0.215 3.816 0.155 4.198 4.033 3.350
C2 -1.036 3.293 -0.405 -1.904 -7.163 -3.831
C3 -0.912 1.790 -0.915 -8.060 3.974 -2.093
C4 0.198 1.205 -0.883 3.853 -2.098 1.755
C5 0.454 -0.178 -1.262 -0.236 -1.479 -1.877
O6 -0.678 -0.584 -2.025 -0.130 -0.740 -0.555
C7 0.668 -1.120 -0.138 4.162 -0.086 1.119
C8 1.984 -1.620 0.250 -0.981 2.602 -3.964
C9 2.141 -2.387 1.341 5.912 -1.086 -0.452
C10 1.128 -2.664 2.113 -5.081 -3.257 5.225
C11 -0.207 -2.201 1.866 3.467 -0.159 -0.811
C12 -0.297 -1.388 0.736 -6.463 -0.027 1.656
N13 -2.336 3.872 -0.738 -2.330 5.839 2.886
O14 -2.575 5.074 -0.314 1.829 -2.182 -1.099
O15 -3.250 3.204 -1.086 -1.133 -2.425 -1.541
H16 -1.912 1.432 -1.499 2.916 0.531 1.634
H17 0.986 1.600 -0.289 0.748 0.767 0.177
H18 1.368 -0.209 -1.863 0.006 0.075 -0.246
H19 -0.659 -1.540 -2.220 0.280 0.796 0.311
H20 2.813 -1.316 -0.433 -0.521 -0.539 0.786
H21 3.194 -2.845 1.610 -2.188 1.129 -0.687
H22 1.256 -3.432 3.014 -0.157 1.874 -1.934
H23 -1.013 -2.502 2.493 -0.473 0.126 0.190
H24 -1.394 -1.000 0.554 2.285 -0.505 0.005

O=C(CCl)C(=O)CC1CCC1

Energy above the relaxed shape: 4.454 eV

atom x y z Fx Fy Fz
O1 -2.398 -1.365 -1.132 0.594 -1.078 -0.105
C2 -1.426 -1.931 -0.653 -0.512 2.713 1.726
C3 -1.543 -2.970 0.464 -3.119 -2.145 -1.072
Cl4 -1.199 -2.311 2.093 -0.139 0.073 -0.779
C5 -0.061 -1.319 -0.859 5.491 -5.908 -1.723
O6 0.886 -2.291 -0.829 -4.034 4.333 0.347
C7 0.309 0.031 -1.403 1.200 -1.826 3.954
C8 0.060 0.952 -0.107 1.958 -8.286 -1.723
C9 0.536 2.168 -0.351 -0.395 12.604 -3.494
C10 1.057 2.421 0.983 -1.541 -1.611 6.000
C11 1.135 0.713 1.042 -3.275 3.951 0.038
H12 -0.858 -3.846 0.313 -0.822 0.934 0.125
H13 -2.781 -3.305 0.373 3.725 0.779 0.590
H14 -0.373 0.179 -2.162 -1.124 1.070 -1.907
H15 1.438 -0.015 -1.650 -2.143 0.274 0.155
H16 -0.898 0.858 0.256 -2.149 -0.057 0.728
H17 -0.260 3.060 -0.758 1.231 -2.190 1.257
H18 1.246 2.498 -1.109 0.606 -1.584 -0.235
H19 0.192 2.714 1.818 1.895 -0.671 -2.295
H20 1.933 2.920 1.387 0.224 0.286 -1.013
H21 0.862 0.242 1.947 -0.432 -0.510 0.785
H22 2.073 0.484 0.748 2.764 -1.149 -1.360

N#C[C@H](N)C(=O)NCC1CCC1

Energy above the relaxed shape: 4.947 eV

atom x y z Fx Fy Fz
N1 0.489 -2.963 3.507 -4.242 6.732 -2.806
C2 -0.110 -1.922 3.117 4.663 -6.017 3.701
C3 -0.692 -0.553 2.854 -2.676 -4.264 2.652
N4 -2.102 -0.863 2.475 -1.913 3.165 2.962
C5 0.169 0.014 1.866 -1.618 3.599 -3.480
O6 1.358 0.004 1.919 2.060 -0.525 0.285
N7 -0.530 0.786 0.958 -4.570 -0.365 -2.157
C8 0.097 1.418 -0.259 -7.718 0.677 -0.631
C9 -0.069 0.618 -1.566 6.679 1.318 4.120
C10 0.755 1.029 -2.748 2.804 7.961 0.425
C11 1.164 -0.319 -2.963 3.423 -1.416 -2.469
C12 0.898 -0.607 -1.523 -4.592 -4.112 -0.268
H13 -0.711 0.037 3.771 0.278 -0.065 -0.093
H14 -2.866 -0.975 3.276 2.868 0.365 -2.072
H15 -2.128 -1.642 1.925 -0.185 -2.422 -1.593
H16 -1.757 0.675 0.828 5.157 -0.010 1.148
H17 0.941 1.735 0.106 5.692 0.810 0.770
H18 -0.438 2.449 -0.345 0.387 -1.618 -0.053
H19 -0.928 0.414 -1.966 -5.585 -1.253 -1.024
H20 1.770 1.781 -2.365 -2.598 -2.292 -0.619
H21 0.400 1.782 -3.516 -0.241 -1.432 0.499
H22 0.589 -0.701 -3.793 -0.463 -1.120 0.370
H23 2.224 -0.359 -3.267 -0.407 -0.510 -0.075
H24 1.675 -0.491 -0.847 1.598 0.466 0.916
H25 0.379 -1.672 -1.274 1.202 2.330 -0.509